## Computed deprotonation enthalpies (isolated molecules, 298.15 K, ±0.02 eV)

### NC=CC=CCN

| ion formed | atom | deprotonation enthalpy (eV) |
| --- | --- | --- |
| [NH-]C=CC=CCN | N | 15.628 |
| [NH-]CC=CC=CN | N | 17.099 |

### Cc1cccc(CCC(=O)O)c1

| ion formed | atom | deprotonation enthalpy (eV) |
| --- | --- | --- |
| Cc1cccc(CCC(=O)[O-])c1 | O | 14.845 |
| Cc1cccc(C[CH-]C(=O)O)c1 | C | 15.791 |

### c1ccc(-c2nc3ccc(C4CC4)cc3[nH]2)cc1

| ion formed | atom | deprotonation enthalpy (eV) |
| --- | --- | --- |
| c1ccc(-c2nc3ccc(C4CC4)cc3[n-]2)cc1 | N | 14.563 |

### C=COC(C)C=CC(C)=O

| ion formed | atom | deprotonation enthalpy (eV) |
| --- | --- | --- |
| C=COC(C)C=CC([CH2-])=O | C | 15.514 |

### Fc1c[nH]c(F)n1

| ion formed | atom | deprotonation enthalpy (eV) |
| --- | --- | --- |
| Fc1c[n-]c(F)n1 | N | 14.476 |